Acidities, calculated (gas phase, 298.15 K, from a machine-learned potential, ±0.4 kcal/mol)

**CS(=O)(=O)CC1CO1**

ion formed: atom; deprotonation enthalpy (kcal/mol)
[CH2-]S(=O)(=O)CC1CO1: C; 363.1

**CC(CF)C(=O)O**

CC(CF)C(=O)[O-]: O; 338.7
C[C-](CF)C(=O)O: C; 358.8